Computed proton affinities (isolated molecules, 298.15 K, from a machine-learned potential, ±2 kJ/mol)

CC(=O)OOCc1ccc(C)cc1:

ion formed: atom, proton affinity (kJ/mol)
CC(=[OH+])OOCc1ccc(C)cc1: O, 859
CC(=O)O[OH+]Cc1ccc(C)cc1: O, 815

NCC=COCc1ccco1:

[NH3+]CC=COCc1ccco1: N, 971

Nc1ccc(C=C(C2CCC2)C2CC2)cc1:

[NH3+]c1ccc(C=C(C2CCC2)C2CC2)cc1: N, 899

Fc1csc(S)n1:

Fc1csc(S)[nH+]1: N, 865
Fc1csc([SH2+])n1: S, 731